Electron affinities of radicals (calculated, isolated molecules, 298.15 K, from a machine-learned potential, ±2 kJ/mol)

| radical | anion | electron affinity (kJ/mol) |
| --- | --- | --- |
| CCc1nc(C[NH])cs1 | CCc1nc(C[NH-])cs1 | 100.2 |
| [NH]CC(CCBr)Cc1ccccc1 | [NH-]CC(CCBr)Cc1ccccc1 | 119.2 |
| [CH2]C(=O)NCC(=O)CCc1ccccc1 | [CH2-]C(=O)NCC(=O)CCc1ccccc1 | 187.2 |
| CC(=O)N[CH]C(=O)CCc1ccccc1 | CC(=O)N[CH-]C(=O)CCc1ccccc1 | 193.0 |
| CC(C)c1cc2ccc([S])cc2o1 | CC(C)c1cc2ccc([S-])cc2o1 | 220.9 |
| O=C([CH]c1cccs1)C=CC(F)F | O=C(C=CC(F)F)[CH-]c1cccs1 | 230.5 |
| CC(=O)NCC(=O)[CH]Cc1ccccc1 | CC(=O)NCC(=O)[CH-]Cc1ccccc1 | 240.6 |
| [C]#CCCC(OC)OC | [C-]#CCCC(OC)OC | 289.3 |
| CC(=O)[N]CC(=O)CCc1ccccc1 | CC(=O)[N-]CC(=O)CCc1ccccc1 | 315.2 |
| CC(C)(C)C[N]S(=O)(=O)c1cccc(F)c1 | CC(C)(C)C[N-]S(=O)(=O)c1cccc(F)c1 | 318.3 |